Computed electron affinities of radicals (isolated molecules, 298.15 K, from a machine-learned potential, ±0.4 kcal/mol)

radical,anion,electron affinity (kcal/mol)
[NH]C1CCC(O)CC1,[NH-]C1CCC(O)CC1,23.7
NC1CCC([O])CC1,NC1CCC([O-])CC1,47.0
[CH2]S(=O)CCBr,[CH2-]S(=O)CCBr,48.3
[NH]C(=O)C1COO1,[NH-]C(=O)C1COO1,76.7